Distorted molecules, calculated positions (pm) and forces (nN, ±0.014). Atoms in the order of the SMILES, hydrogens last

OC(O)(CCCl)c1ccc(C(F)(F)F)cc1

Energy above the relaxed shape: 110 zJ

{"atoms": ["O", "C", "O", "C", "C", "Cl", "C", "C", "C", "C", "C", "F", "F", "F", "C", "C", "H", "H", "H", "H", "H", "H", "H", "H", "H", "H"],
 "positions": [[-195.6, -137.3, 90.4], [-59.9, -141.1, 51.6], [-35.6, -249.7, -33.2], [19.9, -148.0, 182.2], [-27.1, -252.5, 281.3], [4.0, -420.8, 225.9], [-21.7, -15.7, -25.3], [-84.9, 107.5, 22.1], [-39.5, 223.3, -53.3], [52.5, 217.4, -157.7], [91.1, 344.7, -226.6], [174.6, 324.4, -328.7], [151.7, 429.7, -142.3], [-16.0, 409.1, -275.0], [107.2, 95.7, -196.1], [70.1, -20.7, -129.6], [-247.8, -139.0, 9.7], [-38.2, -330.1, 19.8], [10.1, -51.3, 231.8], [125.1, -162.0, 157.6], [-134.0, -245.5, 298.1], [26.1, -242.7, 375.2], [-148.3, 110.8, 93.0], [-82.0, 318.4, -24.2], [178.0, 91.7, -277.5], [111.5, -115.9, -159.2]],
 "forces": [[-0.028, 0.002, 0.044], [0.233, -0.205, -0.235], [0.016, -0.116, 0.029], [-0.046, -0.041, 0.047], [-0.002, 0.014, -0.033], [0.0, -0.016, 0.005], [-2.404, 1.797, 2.381], [12.036, -0.339, -13.572], [-2.206, -1.813, 2.898], [-0.284, -0.598, 0.414], [-0.077, 0.147, 0.104], [-0.018, -0.044, 0.026], [-0.007, -0.019, -0.034], [0.025, -0.015, -0.003], [0.039, 0.026, -0.046], [-0.341, 0.56, 0.301], [0.0, -0.001, -0.023], [-0.016, -0.038, -0.022], [0.013, -0.007, 0.002], [0.026, 0.0, -0.007], [-0.003, 0.004, 0.004], [0.016, 0.006, 0.023], [-7.027, 0.4, 7.828], [0.134, 0.294, -0.225], [0.002, -0.002, -0.003], [-0.085, 0.004, 0.096]]}

O=N[C@@H](Cc1ccc(F)cc1)[C@H]1CO1

Energy above the relaxed shape: 166 zJ

{"atoms": ["O", "N", "C", "C", "C", "C", "C", "C", "F", "C", "C", "C", "C", "O", "H", "H", "H", "H", "H", "H", "H", "H", "H", "H"],
 "positions": [[-178.8, 183.1, 45.3], [-63.0, 204.3, 19.2], [31.4, 111.0, 86.5], [103.0, 30.9, -22.6], [12.4, -68.4, -90.0], [-5.2, -195.6, -35.5], [-92.0, -287.2, -93.5], [-171.4, -260.0, -213.9], [-245.4, -337.4, -263.8], [-146.6, -124.5, -264.2], [-59.2, -34.2, -204.6], [128.6, 195.2, 164.4], [109.6, 218.5, 307.2], [205.2, 122.7, 260.1], [-24.6, 45.4, 153.5], [186.6, -20.5, 25.2], [144.5, 100.7, -95.5], [49.9, -223.5, 53.3], [-106.2, -386.1, -52.4], [-202.5, -99.3, -353.0], [-46.9, 64.2, -248.0], [185.3, 267.6, 106.7], [22.9, 175.9, 356.2], [152.5, 306.5, 353.3]],
 "forces": [[-0.037, 0.0, 0.009], [0.044, -0.008, 0.004], [-0.042, 0.016, 0.009], [-0.01, -0.075, 0.015], [0.071, 0.11, 0.045], [-0.493, 0.119, -0.714], [-2.826, -1.127, -2.999], [14.341, 15.004, 9.647], [-9.226, -9.64, -6.228], [-1.864, -3.828, -0.117], [-0.201, -0.811, 0.212], [0.012, 0.023, -0.05], [-0.021, 0.048, 0.056], [0.037, -0.037, 0.017], [0.013, 0.009, -0.013], [0.0, 0.014, 0.001], [0.01, 0.022, -0.019], [-0.051, -0.101, -0.01], [0.286, -0.149, 0.455], [0.048, 0.517, -0.256], [-0.077, -0.079, -0.045], [-0.016, -0.004, 0.002], [0.017, 0.002, -0.004], [-0.01, -0.022, -0.018]]}